**Calculated enthalpies of homolysis (isolated molecules, 298.15 K, some bonds left out, from a machine-learned potential, ±1.9 kJ/mol)**

**CCOc1cc[nH]n1**

bond,radicals formed,enthalpy of homolysis (kJ/mol)
C-O,ethyl radical ([CH2]C) + [O]c1cc[nH]n1,283
C-C,methyl radical ([CH3]) + [CH2]Oc1cc[nH]n1,375
C-H,C[CH]Oc1cc[nH]n1 + hydrogen atom ([H]),407
N-H,CCOC1=N[N]C=C1 + hydrogen atom ([H]),409
C-H,[CH2]COc1cc[nH]n1 + hydrogen atom ([H]),429
C-O,CC[O] + [c]1cc[nH]n1,451
C-H,CCOc1c[c][nH]n1 + hydrogen atom ([H]),498
C-H,CCOc1[c]c[nH]n1 + hydrogen atom ([H]),510

**CCOc1ccc[nH]1**

bond,radicals formed,enthalpy of homolysis (kJ/mol)
C-O,ethyl radical ([CH2]C) + [O]c1ccc[nH]1,204
N-H,CCOC1=CC=C[N]1 + hydrogen atom ([H]),340
C-C,methyl radical ([CH3]) + [CH2]Oc1ccc[nH]1,374
C-H,C[CH]Oc1ccc[nH]1 + hydrogen atom ([H]),405
C-H,[CH2]COc1ccc[nH]1 + hydrogen atom ([H]),430
C-O,CC[O] + [c]1ccc[nH]1,449
C-H,CCOc1c[c]c[nH]1 + hydrogen atom ([H]),498
C-H,CCOc1[c]cc[nH]1 + hydrogen atom ([H]),502

**CCOc1cccnc1**

bond,radicals formed,enthalpy of homolysis (kJ/mol)
C-O,ethyl radical ([CH2]C) + [O]c1cccnc1,285
C-C,methyl radical ([CH3]) + [CH2]Oc1cccnc1,373
C-H,C[CH]Oc1cccnc1 + hydrogen atom ([H]),403
C-O,CC[O] + [c]1cccnc1,426
C-H,[CH2]COc1cccnc1 + hydrogen atom ([H]),431
C-H,CCOc1[c]nccc1 + hydrogen atom ([H]),441
C-H,CCOc1cc[c]nc1 + hydrogen atom ([H]),452
C-H,CCOc1[c]ccnc1 + hydrogen atom ([H]),469
C-H,CCOc1c[c]cnc1 + hydrogen atom ([H]),471

**CCOc1ccco1**

bond,radicals formed,enthalpy of homolysis (kJ/mol)
C-O,ethyl radical ([CH2]C) + [O]c1ccco1,200
C-C,methyl radical ([CH3]) + [CH2]Oc1ccco1,378
C-H,C[CH]Oc1ccco1 + hydrogen atom ([H]),407
C-H,[CH2]COc1ccco1 + hydrogen atom ([H]),431
C-O,CC[O] + [c]1ccco1,457
C-H,CCOc1c[c]co1 + hydrogen atom ([H]),500
C-H,CCOc1cc[c]o1 + hydrogen atom ([H]),505
C-H,CCOc1[c]cco1 + hydrogen atom ([H]),506

**CCOc1cccs1**

bond,radicals formed,enthalpy of homolysis (kJ/mol)
C-O,ethyl radical ([CH2]C) + [O]c1cccs1,218
C-C,methyl radical ([CH3]) + [CH2]Oc1cccs1,375
C-H,C[CH]Oc1cccs1 + hydrogen atom ([H]),404
C-O,CC[O] + [c]1cccs1,430
C-H,[CH2]COc1cccs1 + hydrogen atom ([H]),431
C-H,CCOc1c[c]cs1 + hydrogen atom ([H]),480
C-H,CCOc1[c]ccs1 + hydrogen atom ([H]),486
C-H,CCOc1cc[c]s1 + hydrogen atom ([H]),493

**CCOc1ccncn1**

bond,radicals formed,enthalpy of homolysis (kJ/mol)
C-O,ethyl radical ([CH2]C) + [O]c1ccncn1,347
C-C,methyl radical ([CH3]) + [CH2]Oc1ccncn1,377
C-H,C[CH]Oc1ccncn1 + hydrogen atom ([H]),408
C-H,[CH2]COc1ccncn1 + hydrogen atom ([H]),431
C-O,CC[O] + [c]1ccncn1,444
C-H,CCOc1c[c]ncn1 + hydrogen atom ([H]),451
C-H,CCOc1ccn[c]n1 + hydrogen atom ([H]),454
C-H,CCOc1[c]cncn1 + hydrogen atom ([H]),484

**CCOc1ccnnn1**

bond,radicals formed,enthalpy of homolysis (kJ/mol)
C-O,ethyl radical ([CH2]C) + [O]c1ccnnn1,311
C-C,methyl radical ([CH3]) + [CH2]Oc1ccnnn1,380
C-H,C[CH]Oc1ccnnn1 + hydrogen atom ([H]),411
C-H,[CH2]COc1ccnnn1 + hydrogen atom ([H]),431
C-O,CC[O] + [c]1ccnnn1,443
C-H,CCOc1c[c]nnn1 + hydrogen atom ([H]),456
C-H,CCOc1[c]cnnn1 + hydrogen atom ([H]),472

**CCOc1ccns1**

bond,radicals formed,enthalpy of homolysis (kJ/mol)
C-O,ethyl radical ([CH2]C) + [O]c1ccns1,255
C-C,methyl radical ([CH3]) + [CH2]Oc1ccns1,377
C-H,C[CH]Oc1ccns1 + hydrogen atom ([H]),406
C-H,[CH2]COc1ccns1 + hydrogen atom ([H]),431
C-O,CC[O] + [c]1ccns1,432
C-H,CCOc1c[c]ns1 + hydrogen atom ([H]),458
C-H,CCOc1[c]cns1 + hydrogen atom ([H]),488